Calculated conformers (gas phase, atoms numbered as in the SMILES, hydrogens last, ±0.4 kJ/mol):

COc1ccc([C@@H](CS(C)(=O)=O)N=O)cc1:

conformer: shape | ΔE (kJ/mol)
1: C1-O2-C3-C4 179°; C5-C6-C7-C8 114°; C6-C7-C8-S9 -69°; C7-C8-S9-C10 83°; C6-C7-N13-O14 -114° | 0.0
2: C1-O2-C3-C4 -1°; C5-C6-C7-C8 114°; C6-C7-C8-S9 -67°; C7-C8-S9-C10 83°; C6-C7-N13-O14 123° | 2.2
3: C1-O2-C3-C4 179°; C5-C6-C7-C8 116°; C6-C7-C8-S9 -68°; C7-C8-S9-C10 81°; C6-C7-N13-O14 120° | 2.9
4: C1-O2-C3-C4 -180°; C5-C6-C7-C8 -64°; C6-C7-C8-S9 -155°; C7-C8-S9-C10 -73°; C6-C7-N13-O14 -109° | 5.5
5: C1-O2-C3-C4 -180°; C5-C6-C7-C8 -49°; C6-C7-C8-S9 -162°; C7-C8-S9-C10 -70°; C6-C7-N13-O14 101° | 7.1

CC(=O)[C@@H]1CCCC[C@@H](CCC(F)(F)F)[C@@H]1C#N:

1: C1-C2-C4-C5 177°; C8-C9-C10-C11 -75°; C9-C10-C11-C12 174°; C10-C11-C12-F13 58° | 0.0
2: C1-C2-C4-C5 23°; C8-C9-C10-C11 -75°; C9-C10-C11-C12 172°; C10-C11-C12-F13 -62° | 1.1
3: C1-C2-C4-C5 -79°; C8-C9-C10-C11 -157°; C9-C10-C11-C12 176°; C10-C11-C12-F13 -179° | 2.9
4: C1-C2-C4-C5 21°; C8-C9-C10-C11 56°; C9-C10-C11-C12 -178°; C10-C11-C12-F13 -179° | 3.0
5: C1-C2-C4-C5 -125°; C8-C9-C10-C11 -70°; C9-C10-C11-C12 -179°; C10-C11-C12-F13 -61° | 3.4